**Effects of one substituent (calculated, gas phase, 298.15 K, from a machine-learned potential, ±0.02 eV)**

Bond dissociation enthalpy:

{"substituent": "allyl", "molecule": "C=CCCc1cccc(N(C)C)c1", "product": "C=CC[CH]c1cccc(N(C)C)c1 + [H]", "bond_dissociation_enthalpy_ev": 3.855}
{"substituent": "H", "molecule": "Cc1cccc(N(C)C)c1", "product": "[CH2]c1cccc(N(C)C)c1 + [H]", "bond_dissociation_enthalpy_ev": 3.889}
{"substituent": "propargyl", "molecule": "C#CCCc1cccc(N(C)C)c1", "product": "C#CC[CH]c1cccc(N(C)C)c1 + [H]", "bond_dissociation_enthalpy_ev": 3.876}
{"substituent": "carbamoyl", "molecule": "CN(C)c1cccc(CC(N)=O)c1", "product": "CN(C)c1cccc([CH]C(N)=O)c1 + [H]", "bond_dissociation_enthalpy_ev": 3.861}
{"substituent": "ethyl", "molecule": "CCCc1cccc(N(C)C)c1", "product": "CC[CH]c1cccc(N(C)C)c1 + [H]", "bond_dissociation_enthalpy_ev": 3.830}
{"substituent": "chloromethyl", "molecule": "CN(C)c1cccc(CCCl)c1", "product": "CN(C)c1cccc([CH]CCl)c1 + [H]", "bond_dissociation_enthalpy_ev": 3.827}
{"substituent": "cyclopropyl", "molecule": "CN(C)c1cccc(CC2CC2)c1", "product": "CN(C)c1cccc([CH]C2CC2)c1 + [H]", "bond_dissociation_enthalpy_ev": 3.733}

{"substituent": "formyl", "molecule": "CC(=O)Nc1ccc2ccc(C=O)cc2n1", "product": "CC(=O)Nc1c[c]c2ccc(C=O)cc2n1 + [H]", "bond_dissociation_enthalpy_ev": 4.901}
{"substituent": "bromo", "molecule": "CC(=O)Nc1ccc2ccc(Br)cc2n1", "product": "CC(=O)Nc1c[c]c2ccc(Br)cc2n1 + [H]", "bond_dissociation_enthalpy_ev": 4.898}
{"substituent": "carbamoyl", "molecule": "CC(=O)Nc1ccc2ccc(C(N)=O)cc2n1", "product": "CC(=O)Nc1c[c]c2ccc(C(N)=O)cc2n1 + [H]", "bond_dissociation_enthalpy_ev": 4.899}
{"substituent": "hydroxymethyl", "molecule": "CC(=O)Nc1ccc2ccc(CO)cc2n1", "product": "CC(=O)Nc1c[c]c2ccc(CO)cc2n1 + [H]", "bond_dissociation_enthalpy_ev": 4.891}
{"substituent": "methoxy", "molecule": "COc1ccc2ccc(NC(C)=O)nc2c1", "product": "COc1ccc2[c]cc(NC(C)=O)nc2c1 + [H]", "bond_dissociation_enthalpy_ev": 4.887}
{"substituent": "mercapto", "molecule": "CC(=O)Nc1ccc2ccc(S)cc2n1", "product": "CC(=O)Nc1c[c]c2ccc(S)cc2n1 + [H]", "bond_dissociation_enthalpy_ev": 4.892}
{"substituent": "ethynyl", "molecule": "C#Cc1ccc2ccc(NC(C)=O)nc2c1", "product": "C#Cc1ccc2[c]cc(NC(C)=O)nc2c1 + [H]", "bond_dissociation_enthalpy_ev": 4.896}
{"substituent": "H", "molecule": "CC(=O)Nc1ccc2ccccc2n1", "product": "CC(=O)Nc1c[c]c2ccccc2n1 + [H]", "bond_dissociation_enthalpy_ev": 4.889}
{"substituent": "amino", "molecule": "CC(=O)Nc1ccc2ccc(N)cc2n1", "product": "CC(=O)Nc1c[c]c2ccc(N)cc2n1 + [H]", "bond_dissociation_enthalpy_ev": 4.881}
{"substituent": "isopropyl", "molecule": "CC(=O)Nc1ccc2ccc(C(C)C)cc2n1", "product": "CC(=O)Nc1c[c]c2ccc(C(C)C)cc2n1 + [H]", "bond_dissociation_enthalpy_ev": 4.886}
{"substituent": "cyano", "molecule": "CC(=O)Nc1ccc2ccc(C#N)cc2n1", "product": "CC(=O)Nc1c[c]c2ccc(C#N)cc2n1 + [H]", "bond_dissociation_enthalpy_ev": 4.907}
{"substituent": "carboxy", "molecule": "CC(=O)Nc1ccc2ccc(C(=O)O)cc2n1", "product": "CC(=O)Nc1c[c]c2ccc(C(=O)O)cc2n1 + [H]", "bond_dissociation_enthalpy_ev": 4.900}
{"substituent": "methylthio", "molecule": "CSc1ccc2ccc(NC(C)=O)nc2c1", "product": "CSc1ccc2[c]cc(NC(C)=O)nc2c1 + [H]", "bond_dissociation_enthalpy_ev": 4.890}
{"substituent": "methylsulfonyl", "molecule": "CC(=O)Nc1ccc2ccc(S(C)(=O)=O)cc2n1", "product": "CC(=O)Nc1c[c]c2ccc(S(C)(=O)=O)cc2n1 + [H]", "bond_dissociation_enthalpy_ev": 4.904}
{"substituent": "vinyl", "molecule": "C=Cc1ccc2ccc(NC(C)=O)nc2c1", "product": "C=Cc1ccc2[c]cc(NC(C)=O)nc2c1 + [H]", "bond_dissociation_enthalpy_ev": 4.891}
{"substituent": "methyl", "molecule": "CC(=O)Nc1ccc2ccc(C)cc2n1", "product": "CC(=O)Nc1c[c]c2ccc(C)cc2n1 + [H]", "bond_dissociation_enthalpy_ev": 4.887}
{"substituent": "methoxycarbonyl", "molecule": "COC(=O)c1ccc2ccc(NC(C)=O)nc2c1", "product": "COC(=O)c1ccc2[c]cc(NC(C)=O)nc2c1 + [H]", "bond_dissociation_enthalpy_ev": 4.897}
{"substituent": "acetamido", "molecule": "CC(=O)Nc1ccc2ccc(NC(C)=O)nc2c1", "product": "CC(=O)Nc1ccc2[c]cc(NC(C)=O)nc2c1 + [H]", "bond_dissociation_enthalpy_ev": 4.892}
{"substituent": "nitro", "molecule": "CC(=O)Nc1ccc2ccc([N+](=O)[O-])cc2n1", "product": "CC(=O)Nc1c[c]c2ccc([N+](=O)[O-])cc2n1 + [H]", "bond_dissociation_enthalpy_ev": 4.907}
{"substituent": "hydroxy", "molecule": "CC(=O)Nc1ccc2ccc(O)cc2n1", "product": "CC(=O)Nc1c[c]c2ccc(O)cc2n1 + [H]", "bond_dissociation_enthalpy_ev": 4.889}
{"substituent": "aminomethyl", "molecule": "CC(=O)Nc1ccc2ccc(CN)cc2n1", "product": "CC(=O)Nc1c[c]c2ccc(CN)cc2n1 + [H]", "bond_dissociation_enthalpy_ev": 4.888}
{"substituent": "fluoro", "molecule": "CC(=O)Nc1ccc2ccc(F)cc2n1", "product": "CC(=O)Nc1c[c]c2ccc(F)cc2n1 + [H]", "bond_dissociation_enthalpy_ev": 4.894}
{"substituent": "trifluoromethyl", "molecule": "CC(=O)Nc1ccc2ccc(C(F)(F)F)cc2n1", "product": "CC(=O)Nc1c[c]c2ccc(C(F)(F)F)cc2n1 + [H]", "bond_dissociation_enthalpy_ev": 4.902}
{"substituent": "cyclopropyl", "molecule": "CC(=O)Nc1ccc2ccc(C3CC3)cc2n1", "product": "CC(=O)Nc1c[c]c2ccc(C3CC3)cc2n1 + [H]", "bond_dissociation_enthalpy_ev": 4.885}
{"substituent": "acetyl", "molecule": "CC(=O)Nc1ccc2ccc(C(C)=O)cc2n1", "product": "CC(=O)Nc1c[c]c2ccc(C(C)=O)cc2n1 + [H]", "bond_dissociation_enthalpy_ev": 4.898}
{"substituent": "ethyl", "molecule": "CCc1ccc2ccc(NC(C)=O)nc2c1", "product": "CCc1ccc2[c]cc(NC(C)=O)nc2c1 + [H]", "bond_dissociation_enthalpy_ev": 4.888}
{"substituent": "tert-butyl", "molecule": "CC(=O)Nc1ccc2ccc(C(C)(C)C)cc2n1", "product": "CC(=O)Nc1c[c]c2ccc(C(C)(C)C)cc2n1 + [H]", "bond_dissociation_enthalpy_ev": 4.887}
{"substituent": "dimethylamino", "molecule": "CC(=O)Nc1ccc2ccc(N(C)C)cc2n1", "product": "CC(=O)Nc1c[c]c2ccc(N(C)C)cc2n1 + [H]", "bond_dissociation_enthalpy_ev": 4.883}
{"substituent": "acetoxy", "molecule": "CC(=O)Nc1ccc2ccc(OC(C)=O)cc2n1", "product": "CC(=O)Nc1c[c]c2ccc(OC(C)=O)cc2n1 + [H]", "bond_dissociation_enthalpy_ev": 4.894}
{"substituent": "chloro", "molecule": "CC(=O)Nc1ccc2ccc(Cl)cc2n1", "product": "CC(=O)Nc1c[c]c2ccc(Cl)cc2n1 + [H]", "bond_dissociation_enthalpy_ev": 4.897}

Proton affinity:

{"substituent": "carbamoyl", "molecule": "C#Cc1nc(C(N)=O)c[nH]1", "product": "C#Cc1[nH]cc(C(N)=O)[nH+]1", "proton_affinity_ev": 9.572}
{"substituent": "trifluoromethyl", "molecule": "C#Cc1nc(C(F)(F)F)c[nH]1", "product": "C#Cc1[nH]cc(C(F)(F)F)[nH+]1", "proton_affinity_ev": 9.304}
{"substituent": "aminomethyl", "molecule": "C#Cc1nc(CN)c[nH]1", "product": "C#Cc1[nH]cc(CN)[nH+]1", "proton_affinity_ev": 10.097}
{"substituent": "methoxy", "molecule": "C#Cc1nc(OC)c[nH]1", "product": "C#Cc1[nH]cc(OC)[nH+]1", "proton_affinity_ev": 9.820}
{"substituent": "nitro", "molecule": "C#Cc1nc([N+](=O)[O-])c[nH]1", "product": "C#Cc1[nH]cc([N+](=O)[O-])[nH+]1", "proton_affinity_ev": 9.123}
{"substituent": "bromo", "molecule": "C#Cc1nc(Br)c[nH]1", "product": "C#Cc1[nH]cc(Br)[nH+]1", "proton_affinity_ev": 9.556}
{"substituent": "H", "molecule": "C#Cc1ncc[nH]1", "product": "C#Cc1[nH]cc[nH+]1", "proton_affinity_ev": 9.778}
{"substituent": "methylthio", "molecule": "C#Cc1nc(SC)c[nH]1", "product": "C#Cc1[nH]cc(SC)[nH+]1", "proton_affinity_ev": 9.826}
{"substituent": "fluoro", "molecule": "C#Cc1nc(F)c[nH]1", "product": "C#Cc1[nH]cc(F)[nH+]1", "proton_affinity_ev": 9.338}
{"substituent": "acetamido", "molecule": "C#Cc1nc(NC(C)=O)c[nH]1", "product": "C#Cc1[nH]cc(NC(C)=O)[nH+]1", "proton_affinity_ev": 9.883}
{"substituent": "hydroxymethyl", "molecule": "C#Cc1nc(CO)c[nH]1", "product": "C#Cc1[nH]cc(CO)[nH+]1", "proton_affinity_ev": 9.927}
{"substituent": "isopropyl", "molecule": "C#Cc1nc(C(C)C)c[nH]1", "product": "C#Cc1[nH]cc(C(C)C)[nH+]1", "proton_affinity_ev": 9.985}
{"substituent": "methylsulfonyl", "molecule": "C#Cc1nc(S(C)(=O)=O)c[nH]1", "product": "C#Cc1[nH]cc(S(C)(=O)=O)[nH+]1", "proton_affinity_ev": 9.388}
{"substituent": "amino", "molecule": "C#Cc1nc(N)c[nH]1", "product": "C#Cc1[nH]cc(N)[nH+]1", "proton_affinity_ev": 9.863}
{"substituent": "hydroxy", "molecule": "C#Cc1nc(O)c[nH]1", "product": "C#Cc1[nH]cc(O)[nH+]1", "proton_affinity_ev": 9.608}
{"substituent": "acetoxy", "molecule": "C#Cc1nc(OC(C)=O)c[nH]1", "product": "C#Cc1[nH]cc(OC(C)=O)[nH+]1", "proton_affinity_ev": 9.764}
{"substituent": "acetyl", "molecule": "C#Cc1nc(C(C)=O)c[nH]1", "product": "C#Cc1[nH]cc(C(C)=O)[nH+]1", "proton_affinity_ev": 9.667}
{"substituent": "carboxy", "molecule": "C#Cc1nc(C(=O)O)c[nH]1", "product": "C#Cc1[nH]cc(C(=O)O)[nH+]1", "proton_affinity_ev": 9.572}
{"substituent": "cyano", "molecule": "C#Cc1nc(C#N)c[nH]1", "product": "C#Cc1[nH]cc(C#N)[nH+]1", "proton_affinity_ev": 9.166}
{"substituent": "formyl", "molecule": "C#Cc1nc(C=O)c[nH]1", "product": "C#Cc1[nH]cc(C=O)[nH+]1", "proton_affinity_ev": 9.521}
{"substituent": "ethynyl", "molecule": "C#Cc1c[nH]c(C#C)n1", "product": "C#Cc1c[nH]c(C#C)[nH+]1", "proton_affinity_ev": 9.728}
{"substituent": "chloro", "molecule": "C#Cc1nc(Cl)c[nH]1", "product": "C#Cc1[nH]cc(Cl)[nH+]1", "proton_affinity_ev": 9.509}
{"substituent": "mercapto", "molecule": "C#Cc1nc(S)c[nH]1", "product": "C#Cc1[nH]cc(S)[nH+]1", "proton_affinity_ev": 9.722}
{"substituent": "dimethylamino", "molecule": "C#Cc1nc(N(C)C)c[nH]1", "product": "C#Cc1[nH]cc(N(C)C)[nH+]1", "proton_affinity_ev": 9.998}
{"substituent": "phenyl", "molecule": "C#Cc1nc(-c2ccccc2)c[nH]1", "product": "C#Cc1[nH]cc(-c2ccccc2)[nH+]1", "proton_affinity_ev": 9.904}
{"substituent": "methyl", "molecule": "C#Cc1nc(C)c[nH]1", "product": "C#Cc1[nH]cc(C)[nH+]1", "proton_affinity_ev": 9.932}
{"substituent": "tert-butyl", "molecule": "C#Cc1nc(C(C)(C)C)c[nH]1", "product": "C#Cc1[nH]cc(C(C)(C)C)[nH+]1", "proton_affinity_ev": 10.009}
{"substituent": "vinyl", "molecule": "C#Cc1nc(C=C)c[nH]1", "product": "C#Cc1[nH]cc(C=C)[nH+]1", "proton_affinity_ev": 9.846}
{"substituent": "ethyl", "molecule": "C#Cc1nc(CC)c[nH]1", "product": "C#Cc1[nH]cc(CC)[nH+]1", "proton_affinity_ev": 9.960}
{"substituent": "cyclopropyl", "molecule": "C#Cc1nc(C2CC2)c[nH]1", "product": "C#Cc1[nH]cc(C2CC2)[nH+]1", "proton_affinity_ev": 10.020}
{"substituent": "methoxycarbonyl", "molecule": "C#Cc1nc(C(=O)OC)c[nH]1", "product": "C#Cc1[nH]cc(C(=O)OC)[nH+]1", "proton_affinity_ev": 9.780}
{"substituent": "benzyl", "molecule": "C#Cc1nc(Cc2ccccc2)c[nH]1", "product": "C#Cc1[nH]cc(Cc2ccccc2)[nH+]1", "proton_affinity_ev": 10.082}